# Deprotonation enthalpies, computed (isolated molecules, 298.15 K, machine-learned potential, ±0.019 eV)

## CCSCC(=O)O

| ion formed | atom | deprotonation enthalpy (eV) |
| --- | --- | --- |
| CCSCC(=O)[O-] | O | 14.728 |
| CCS[CH-]C(=O)O | C | 15.371 |

## CCSCC(N)=O

| ion formed | atom | deprotonation enthalpy (eV) |
| --- | --- | --- |
| CCSCC([NH-])=O | N | 15.468 |
| CCS[CH-]C(N)=O | C | 15.676 |

## CCSCC=O

| ion formed | atom | deprotonation enthalpy (eV) |
| --- | --- | --- |
| CCS[CH-]C=O | C | 15.277 |